Enthalpies of isomers (calculated, isolated molecules, 298.15 K):

C8H10N6O6S2 (±0.3 kcal/mol):

isomer	ΔH relative to the lowest isomer listed (kcal/mol)
COC(=O)S[C@@]1(Nc2cc(S(N)(=O)=O)cnn2)N[C@@H]1[N+](=O)[O-]	0.0
COC(=O)S[C@@]1(Nc2cc(S(N)(=O)=O)cnn2)N[C@H]1[N+](=O)[O-]	0.7

C9H11NO (±0.5 kcal/mol):

isomer	ΔH relative to the lowest isomer listed (kcal/mol)
c1cnc2c(c1)OCCCC2	8.7
CNCC(=O)c1ccccc1	10.1
c1cnc2c(c1)CCOCC2	9.8
CN(c1ccccc1)[C@@H]1CO1	38.4
OCc1ccc2c(n1)CCC2	0.0
CC(=O)c1[nH]cc2c1CCC2	1.6

C6H7FO4 (±0.2 kcal/mol):

isomer	ΔH relative to the lowest isomer listed (kcal/mol)
O=C(O)CC(=O)/C=C(/O)CF	5.4
O=C(O)CC(=O)/C=C(\O)CF	0.0

C6H9F3O (±0.2 kcal/mol):

isomer	ΔH relative to the lowest isomer listed (kcal/mol)
COC/C=C(\C)C(F)(F)F	0.0
COC/C=C(/C)C(F)(F)F	1.0